Conformers (calculated, isolated molecules, atoms numbered as in the SMILES, hydrogens last, ±0.1 kcal/mol):

**Nc1ccc([C@H]2CCC=C2C=O)cc1**

| conformer | shape | relative energy (kcal/mol) |
| --- | --- | --- |
| 1 | H15-N1-C2-C3 -28°; C4-C5-C6-C7 -43°; C9-C10-C11-O12 -176° | 0.00 |
| 2 | H15-N1-C2-C3 -156°; C4-C5-C6-C7 -68°; C9-C10-C11-O12 6° | 1.50 |
| 3 | H15-N1-C2-C3 -156°; C4-C5-C6-C7 -75°; C9-C10-C11-O12 -6° | 1.82 |

**CC(C)c1nc(Sc2cncc(S(=O)(=O)Nc3ccco3)n2)co1**

| conformer | shape | relative energy (kcal/mol) |
| --- | --- | --- |
| 1 | C1-C2-C4-N5 108°; N5-C6-S7-C8 -77°; C6-S7-C8-C9 174°; C11-C12-S13-O14 15°; C12-S13-N16-C17 -56° | 0.00 |
| 2 | C1-C2-C4-N5 16°; N5-C6-S7-C8 -76°; C6-S7-C8-C9 173°; C11-C12-S13-O14 -121°; C12-S13-N16-C17 -59° | 0.24 |
| 3 | C1-C2-C4-N5 -140°; N5-C6-S7-C8 -80°; C6-S7-C8-C9 -170°; C11-C12-S13-O14 -94°; C12-S13-N16-C17 -59° | 0.37 |
| 4 | C1-C2-C4-N5 115°; N5-C6-S7-C8 -72°; C6-S7-C8-C9 4°; C11-C12-S13-O14 -7°; C12-S13-N16-C17 61° | 0.73 |
| 5 | C1-C2-C4-N5 -119°; N5-C6-S7-C8 -72°; C6-S7-C8-C9 0°; C11-C12-S13-O14 -11°; C12-S13-N16-C17 60° | 1.03 |

**N#CCCC(=O)C(=O)CS**

| conformer | shape | relative energy (kcal/mol) |
| --- | --- | --- |
| 1 | C2-C3-C4-C5 -179°; C3-C4-C5-O6 2°; C4-C5-C7-O8 -8°; C5-C7-C9-S10 -72°; C7-C9-S10-H17 79° | 0.00 |
| 2 | C2-C3-C4-C5 67°; C3-C4-C5-O6 12°; C4-C5-C7-O8 -15°; C5-C7-C9-S10 -71°; C7-C9-S10-H17 78° | 0.13 |
| 3 | C2-C3-C4-C5 -69°; C3-C4-C5-O6 -8°; C4-C5-C7-O8 -7°; C5-C7-C9-S10 -73°; C7-C9-S10-H17 80° | 0.23 |
| 4 | C2-C3-C4-C5 180°; C3-C4-C5-O6 0°; C4-C5-C7-O8 0°; C5-C7-C9-S10 167°; C7-C9-S10-H17 30° | 1.05 |
| 5 | C2-C3-C4-C5 57°; C3-C4-C5-O6 -112°; C4-C5-C7-O8 -2°; C5-C7-C9-S10 -75°; C7-C9-S10-H17 79° | 1.62 |

**CN(C)CCC[SiH3]**

| conformer | shape | relative energy (kcal/mol) |
| --- | --- | --- |
| 1 | C1-N2-C4-C5 155°; N2-C4-C5-C6 -60°; C4-C5-C6-Si7 54° | 0.00 |
| 2 | C1-N2-C4-C5 68°; N2-C4-C5-C6 57°; C4-C5-C6-Si7 178° | 1.51 |
| 3 | C1-N2-C4-C5 67°; N2-C4-C5-C6 52°; C4-C5-C6-Si7 59° | 1.55 |
| 4 | C1-N2-C4-C5 68°; N2-C4-C5-C6 174°; C4-C5-C6-Si7 -179° | 1.84 |
| 5 | C1-N2-C4-C5 68°; N2-C4-C5-C6 171°; C4-C5-C6-Si7 63° | 2.49 |

**C[Si](C)(C)COCOCS(C)(=O)=O**

| conformer | shape | relative energy (kcal/mol) |
| --- | --- | --- |
| 1 | C1-Si2-C5-O6 -59°; Si2-C5-O6-C7 -175°; C5-O6-C7-O8 -67°; O6-C7-O8-C9 -80°; C7-O8-C9-S10 84° | 0.00 |
| 2 | C1-Si2-C5-O6 -59°; Si2-C5-O6-C7 -176°; C5-O6-C7-O8 173°; O6-C7-O8-C9 -65°; C7-O8-C9-S10 -90° | 1.31 |
| 3 | C1-Si2-C5-O6 -58°; Si2-C5-O6-C7 -176°; C5-O6-C7-O8 71°; O6-C7-O8-C9 -155°; C7-O8-C9-S10 -81° | 1.58 |
| 4 | C1-Si2-C5-O6 61°; Si2-C5-O6-C7 -93°; C5-O6-C7-O8 -111°; O6-C7-O8-C9 53°; C7-O8-C9-S10 84° | 2.52 |
| 5 | C1-Si2-C5-O6 178°; Si2-C5-O6-C7 -176°; C5-O6-C7-O8 -73°; O6-C7-O8-C9 -74°; C7-O8-C9-S10 83° | 2.95 |

**NC(=O)c1ccc(N[N+](=O)[O-])cc1**

| conformer | shape | relative energy (kcal/mol) |
| --- | --- | --- |
| 1 | H14-N1-C2-O3 -159°; N1-C2-C4-C5 21°; C6-C7-N8-N9 -60°; C7-N8-N9-O10 -155° | 0.00 |
| 2 | H14-N1-C2-O3 -9°; N1-C2-C4-C5 -161°; C6-C7-N8-N9 62°; C7-N8-N9-O10 -29° | 0.44 |